A distorted molecule, calculated forces (meV/Å, ±9) and positions (Å). Atoms in the order of the SMILES, hydrogens last

O=[N+]([O-])c1ccc(Cl)cc1:

Energy above the relaxed shape: 1460 meV

atom Fx Fy Fz x y z
O1 -1366 3411 -36 2.691 -1.392 -0.815
N2 853 -7105 794 2.274 -0.146 -0.580
O3 -130 2134 -160 3.068 0.723 -0.439
C4 1663 4513 -159 0.836 -0.155 -0.160
C5 -430 -4190 -753 0.383 1.178 0.179
C6 3783 3593 310 -0.972 1.322 0.449
C7 -2406 -7304 -868 -1.755 0.307 0.422
Cl8 -527 479 210 -3.440 0.359 0.698
C9 -793 -806 -244 -1.271 -1.037 0.104
C10 -2735 2830 760 0.082 -1.294 -0.196
H11 923 1287 23 1.087 1.942 0.186
H12 -742 1506 300 -1.304 2.265 0.734
H13 1057 1805 387 -1.998 -1.925 0.007
H14 851 -2154 -568 0.435 -2.188 -0.535